Bonds broken and formed, calculated (isolated molecules, 298.15 K, bond dissociation enthalpies in kcal/mol, ±0.6 kcal/mol)

CC(=O)C1CN(c2ccccc2)CCO1 + chloromethane, CCl -> CC1CN(c2ccccc2)CCO1 + acetyl chloride, CC(=O)Cl; broken C-C in CC(=O)C1CN(c2ccccc2)CCO1 81.2, C-Cl in chloromethane, CCl 83.6; formed C-C in CC1CN(c2ccccc2)CCO1 90.0, C-Cl in acetyl chloride, CC(=O)Cl 84.2; ΔH 164.8 - 174.2 = -9.4 kcal/mol

CC(=O)C1CNCCO1 + chloromethane, CCl -> methane, C + CC(=O)C1CN(Cl)CCO1; broken H-N in CC(=O)C1CNCCO1 94.6, C-Cl in chloromethane, CCl 83.6; formed H-C in methane, C 104.7, N-Cl in CC(=O)C1CN(Cl)CCO1 58.4; ΔH 178.2 - 163.1 = 15.1 kcal/mol

CC(=O)N1CCOC(C(C)C)C1 + hydrogen, [H][H] -> CC(C)C1CNCCO1 + acetaldehyde, CC=O; broken N-C in CC(=O)N1CCOC(C(C)C)C1 90.7, H-H in hydrogen, [H][H] 104.1; formed N-H in CC(C)C1CNCCO1 94.6, C-H in acetaldehyde, CC=O 89.1; ΔH 194.8 - 183.7 = 11.1 kcal/mol

CC(=O)N1CCOC(Cc2ccccc2)C1 + hydrogen peroxide, OO -> CC(=O)N1CCOC(CO)C1 + phenol, Oc1ccccc1; broken C-C in CC(=O)N1CCOC(Cc2ccccc2)C1 104.8, O-O in hydrogen peroxide, OO 50.1; formed C-O in CC(=O)N1CCOC(CO)C1 95.9, C-O in phenol, Oc1ccccc1 111.3; ΔH 154.9 - 207.2 = -52.3 kcal/mol